Conformers, calculated (isolated molecules, atoms numbered as in the SMILES, hydrogens last, ±0.1 kcal/mol)

**CO[C@H]1CCC[C@H](C(F)F)C1**

conformer: shape, ΔE (kcal/mol)
- 1: C1-O2-C3-C4 168°; C6-C7-C8-F9 -66°; O2 on C3 axial; C8 on C7 equatorial, 0.00
- 2: C1-O2-C3-C4 74°; C6-C7-C8-F9 58°; O2 on C3 axial; C8 on C7 equatorial, 0.13
- 3: C1-O2-C3-C4 75°; C6-C7-C8-F9 60°; O2 on C3 equatorial; C8 on C7 axial, 2.11
- 4: C1-O2-C3-C4 162°; C6-C7-C8-F9 -67°; O2 on C3 equatorial; C8 on C7 axial, 2.54
- 5: C1-O2-C3-C4 -52°; C6-C7-C8-F9 59°; O2 on C3 equatorial; C8 on C7 axial, 5.06

**CO[C@H]1CCC[C@H](C)[C@]1(F)C(=O)[C@H]1CC[C@H]2CCCS[C@H]2C1**

- 1: C1-O2-C3-C4 93°; C7-C9-C11-O12 -82°; C9-C11-C13-C14 86°, 0.00
- 2: C1-O2-C3-C4 90°; C7-C9-C11-O12 -74°; C9-C11-C13-C14 168°, 0.26
- 3: C1-O2-C3-C4 143°; C7-C9-C11-O12 -44°; C9-C11-C13-C14 150°, 0.69
- 4: C1-O2-C3-C4 141°; C7-C9-C11-O12 -50°; C9-C11-C13-C14 -71°, 2.59
- 5: C1-O2-C3-C4 90°; C7-C9-C11-O12 -74°; C9-C11-C13-C14 168°, 3.27

**CO[C@H]1CCC[C@H](C)[C@@]1(F)C(=O)[C@H]1CC[C@@H]2CCCS[C@@H]2C1**

- 1: C1-O2-C3-C4 80°; C7-C9-C11-O12 47°; C9-C11-C13-C14 88°, 0.00
- 2: C1-O2-C3-C4 75°; C7-C9-C11-O12 -130°; C9-C11-C13-C14 -20°; O2 on C3 axial; C8 on C7 equatorial; F10 on C9 axial; C11 on C9 equatorial; C11 on C13 equatorial; C17 on C16 equatorial; S20 on C21 axial; C15 on C16 axial; C22 on C21 equatorial, 0.94
- 3: C1-O2-C3-C4 133°; C7-C9-C11-O12 40°; C9-C11-C13-C14 -119°; O2 on C3 equatorial; C8 on C7 axial; F10 on C9 equatorial; C11 on C9 axial; C11 on C13 equatorial; C17 on C16 equatorial; S20 on C21 axial; C15 on C16 axial; C22 on C21 equatorial, 1.17
- 4: C1-O2-C3-C4 -32°; C7-C9-C11-O12 52°; C9-C11-C13-C14 80°, 3.72
- 5: C1-O2-C3-C4 85°; C7-C9-C11-O12 -11°; C9-C11-C13-C14 67°, 4.39

**CO[C@H]1CCC[C@@H](C)[C@]1(F)C(=O)[C@@H]1CC[C@H]2CCCS[C@H]2C1**

- 1: C1-O2-C3-C4 78°; C7-C9-C11-O12 -48°; C9-C11-C13-C14 -87°, 0.00
- 2: C1-O2-C3-C4 86°; C7-C9-C11-O12 -66°; C9-C11-C13-C14 -158°, 0.09
- 3: C1-O2-C3-C4 109°; C7-C9-C11-O12 -64°; C9-C11-C13-C14 -159°, 2.07
- 4: C1-O2-C3-C4 83°; C7-C9-C11-O12 -66°; C9-C11-C13-C14 -161°, 2.12
- 5: C1-O2-C3-C4 81°; C7-C9-C11-O12 -50°; C9-C11-C13-C14 -83°, 3.71

**CO[C@H]1CCC[C@H](/C=N/O)N[C@H]1[C@H](N)S(N)(=O)=O**

- 1: C1-O2-C3-C4 84°; C6-C7-C8-N9 -21°; C8-N9-O10-H31 -178°; N11-C12-C13-N14 28°; C12-C13-N14-H35 -54°; hydrogen bond N11-H···O2 2.19 Å; hydrogen bond N16-H···O10 2.14 Å, 0.00
- 2: C1-O2-C3-C4 80°; C6-C7-C8-N9 104°; C8-N9-O10-H31 -179°; N11-C12-C13-N14 -42°; C12-C13-N14-H35 161°; hydrogen bond N11-H···O2 2.13 Å; hydrogen bond N14-H···N11 2.15 Å, 0.86
- 3: C1-O2-C3-C4 65°; C6-C7-C8-N9 5°; C8-N9-O10-H31 179°; N11-C12-C13-N14 45°; C12-C13-N14-H35 -55°; hydrogen bond N11-H···O17 2.27 Å; hydrogen bond N14-H···O2 2.13 Å, 3.13
- 4: C1-O2-C3-C4 83°; C6-C7-C8-N9 -5°; C8-N9-O10-H31 -179°; N11-C12-C13-N14 47°; C12-C13-N14-H35 -51°; hydrogen bond N11-H···O17 2.21 Å, 4.94
- 5: C1-O2-C3-C4 154°; C6-C7-C8-N9 -4°; C8-N9-O10-H31 -179°; N11-C12-C13-N14 -42°; C12-C13-N14-H35 -43°; hydrogen bond N14-H···O18 2.28 Å; hydrogen bond N16-H···O2 1.90 Å, 6.03

**CO[C@H]1CCC[C@H](/C=N/O)N[C@@H]1[C@H](N)S(N)(=O)=O**

- 1: C1-O2-C3-C4 84°; C6-C7-C8-N9 -1°; C8-N9-O10-H31 179°; N11-C12-C13-N14 44°; C12-C13-N14-H35 -27°; hydrogen bond N14-H···N11 2.21 Å, 0.00
- 2: C1-O2-C3-C4 85°; C6-C7-C8-N9 -6°; C8-N9-O10-H31 -179°; N11-C12-C13-N14 50°; C12-C13-N14-H35 -172°, 0.57
- 3: C1-O2-C3-C4 156°; C6-C7-C8-N9 4°; C8-N9-O10-H31 179°; N11-C12-C13-N14 56°; C12-C13-N14-H35 -171°; hydrogen bond N11-H···O18 2.13 Å, 2.01
- 4: C1-O2-C3-C4 84°; C6-C7-C8-N9 -3°; C8-N9-O10-H31 180°; N11-C12-C13-N14 -151°; C12-C13-N14-H35 -58°, 2.53
- 5: C1-O2-C3-C4 86°; C6-C7-C8-N9 0°; C8-N9-O10-H31 -180°; N11-C12-C13-N14 -177°; C12-C13-N14-H35 -168°, 2.59